Geometry (calculated, isolated molecules, Å, at the energy minimum)

CP(C)/C=C/C=C\C=C\CN, C9H16NP:

Rotational constants (GHz): 2.250, 0.246, 0.237

27
C9H16NP
C -0.8793 -1.8890 0.6405
H -4.1326 -3.5210 -0.2505
P -2.6869 -1.8301 0.7206
C -0.1410 -0.8066 0.3367
H 3.5600 2.3857 -0.6853
H -0.3733 -2.8334 0.8406
C -2.9338 -2.6188 2.3646
H -2.3572 -3.5400 2.4628
H -0.6577 0.1257 0.1398
C 2.0573 3.9699 -0.9535
H 3.1655 0.0716 -0.0794
H -2.6349 -1.9269 3.1501
H -3.9910 -2.8490 2.4967
H -2.4953 -4.1678 -0.0311
C 1.3062 -0.8239 0.2542
C -3.0703 -3.2904 -0.3310
H -2.8500 -3.0593 -1.3718
H 0.5842 1.7862 -0.3327
N 2.5765 4.3731 -2.2613
H 1.7821 -1.7764 0.4562
H 2.1466 3.8158 -2.9877
H 0.9668 4.0330 -0.8664
C 2.0934 0.2298 -0.0512
C 1.6473 1.5761 -0.3510
H 2.4813 4.6521 -0.2137
H 2.3435 5.3383 -2.4512
C 2.4923 2.5753 -0.6449

CP(C)/C=C/C=C/C=C/Cc1ccccc1, C15H19P:

Rotational constants (GHz): 1.005, 0.123, 0.118

35
C15H19P
C -3.0693 -5.1021 1.1936
H -0.0042 4.2945 -2.2223
C 0.1953 2.1828 -2.1285
H -1.4306 -2.5443 -1.7345
C 0.1111 1.2408 -1.1776
C 3.0292 3.7638 1.0913
H -0.8614 -7.0436 0.5028
H 0.4703 1.4534 -0.1764
P -1.8699 -4.9466 -0.1930
H 4.0478 3.5149 1.3540
H -0.2671 -5.7124 1.5143
C -1.1806 -3.3198 0.1978
C -0.5337 -1.0316 -0.4708
H -0.1707 1.9491 -3.1239
H -0.6003 4.6493 0.1315
H -3.4614 -6.1188 1.2161
C -1.0819 -2.3464 -0.7251
C -0.5317 -6.0047 0.4967
H 1.5746 3.7014 -2.6691
H -0.1827 -0.8211 0.5345
C 1.2638 3.8515 -0.5631
C 2.1782 4.3145 2.0438
C 2.5726 3.5346 -0.2018
C 0.4190 4.4018 0.3994
C 0.8708 4.6340 1.6941
H 0.3519 -5.9315 -0.1351
C 0.7623 3.5637 -1.9501
H -2.6074 -4.8809 2.1571
H -0.7940 -0.2930 -2.4194
H 2.5326 4.4965 3.0483
H -3.9020 -4.4195 1.0331
H 3.2370 3.1033 -0.9399
C -0.4406 -0.0756 -1.4159
H -0.8307 -3.1230 1.2110
H 0.2036 5.0650 2.4272